## Deprotonation enthalpies, calculated (gas phase, 298.15 K, ±0.4 kcal/mol)

### COC(=O)CC(C)CS

ion formed          atom  deprotonation enthalpy (kcal/mol)
COC(=O)CC(C)C[S-]   S     349.1
COC(=O)[CH-]C(C)CS  C     364.5

### CC=O

ion formed  atom  deprotonation enthalpy (kcal/mol)
[CH2-]C=O   C     366.9

### CC(F)[N+](=O)[O-]

ion formed            atom  deprotonation enthalpy (kcal/mol)
C[C-](F)[N+](=O)[O-]  C     357.4